Computed bond strengths (isolated molecules, 298.15 K, some bonds left out, from a machine-learned potential, ±2 kJ/mol)

**CC(C)C1CNC1CN**

bond: radicals formed, bond dissociation enthalpy (kJ/mol)
C-C: CC(C)C1[CH]NC1 + [CH2]N, 334.9
C-N: [CH2]C1NCC1C(C)C + [NH2], 360.2
C-C: [CH3] + C[CH]C1CNC1CN, 369.3
C-H: CC(C)C1CNC1[CH]N + [H], 374.8
C-C: C[CH]C + NCC1[CH]CN1, 380.7
C-H: CC(C)C1CN[C]1CN + [H], 393.9
C-H: CC(C)C1[CH]NC1CN + [H], 395.1
N-H: CC(C)C1C[N]C1CN + [H], 395.3
C-H: C[C](C)C1CNC1CN + [H], 406.4
N-H: CC(C)C1CNC1C[NH] + [H], 418.3
C-H: CC(C)[C]1CNC1CN + [H], 418.5
C-H: [CH2]C(C)C1CNC1CN + [H], 427.2

**CC(C)C1CNCOC1**

C-C: [CH3] + C[CH]C1CNCOC1, 363.4
C-C: C[CH]C + [CH]1CNCOC1, 366.8
C-H: CC(C)C1CN[CH]OC1 + [H], 396.9
C-H: CC(C)C1[CH]OCNC1 + [H], 401.0
C-H: CC(C)C1[CH]NCOC1 + [H], 401.6
C-H: C[C](C)C1CNCOC1 + [H], 404.3
N-H: CC(C)C1C[N]COC1 + [H], 412.6
C-H: CC(C)[C]1CNCOC1 + [H], 414.8

**CC(C)C1CSCC1F**

C-C: C[CH]C + FC1[CH]CSC1, 365.6
C-C: [CH3] + C[CH]C1CSCC1F, 367.5
C-H: CC(C)C1CS[CH]C1F + [H], 375.1
C-H: CC(C)C1[CH]SCC1F + [H], 385.3
C-H: C[C](C)C1CSCC1F + [H], 407.5
C-H: CC(C)[C]1CSCC1F + [H], 408.3
C-H: CC(C)C1CSC[C]1F + [H], 418.8
C-H: [CH2]C(C)C1CSCC1F + [H], 426.5
C-F: CC(C)C1[CH]CSC1 + [F], 474.9